Distorted molecules: calculated positions (Å) and forces (eV/Å, ±0.009); atoms in the order of the SMILES, hydrogens last

# CC(=O)N[C@@H]1C[C@H]1/C=C\[N+](=O)[O-]

Energy above the relaxed shape: 1.987 eV

atom	x (Å)	y (Å)	z (Å)	Fx (eV/Å)	Fy (eV/Å)	Fz (eV/Å)
C1	0.903	-0.038	3.760	-0.827	2.548	2.289
C2	0.808	-0.561	2.474	7.072	-12.177	-1.322
O3	1.511	-1.826	2.292	-3.112	5.682	1.033
N4	0.249	-0.168	1.420	-2.934	3.397	-1.809
C5	0.117	-0.812	0.156	0.306	-0.434	-0.068
C6	1.275	-0.803	-0.772	-0.009	0.038	0.040
C7	0.088	0.097	-1.054	0.011	0.110	0.078
C8	-0.810	-0.273	-2.148	-0.070	0.010	0.009
C9	-1.589	0.481	-2.927	0.014	0.008	0.009
N10	-1.725	1.921	-2.825	0.011	0.005	0.022
O11	-1.257	2.509	-1.857	-0.008	-0.008	-0.019
O12	-2.329	2.462	-3.742	0.004	-0.005	0.007
H13	0.445	0.946	3.694	-0.046	0.481	0.784
H14	1.925	0.062	4.116	-0.019	-0.130	-0.302
H15	0.356	-0.639	4.483	-0.019	-0.043	-0.154
H16	-0.336	0.622	1.623	-0.455	0.515	-0.809
H17	-0.523	-1.685	0.137	0.068	0.039	0.175
H18	2.175	-0.319	-0.429	0.001	-0.024	0.023
H19	1.417	-1.668	-1.402	-0.007	-0.009	0.049
H20	0.215	1.146	-0.853	0.006	0.021	-0.026
H21	-0.846	-1.331	-2.385	0.007	-0.020	-0.002
H22	-2.185	0.091	-3.734	0.005	-0.004	-0.006

# CN(Cc1ccc(F)cc1)C(=O)C[SiH3]

Energy above the relaxed shape: 9.201 eV

atom	x (Å)	y (Å)	z (Å)	Fx (eV/Å)	Fy (eV/Å)	Fz (eV/Å)
C1	-1.375	0.253	-1.649	-0.978	-13.377	0.741
N2	-0.374	-0.466	-0.786	-0.107	-3.667	-0.534
C3	1.087	-0.324	-1.203	-2.202	4.105	3.740
C4	1.292	1.180	-0.222	1.148	-3.139	-8.739
C5	1.475	0.851	0.960	1.838	9.996	5.086
C6	1.678	2.190	1.749	-0.664	-6.194	1.630
C7	1.902	3.273	1.114	2.731	5.754	-2.822
F8	2.325	4.381	1.824	-0.626	-0.333	-0.004
C9	1.999	3.524	-0.388	-0.335	3.855	6.765
C10	1.589	2.420	-0.841	-2.653	-5.988	-9.131
C11	-0.690	-1.603	0.058	2.483	0.176	-2.103
O12	0.296	-2.174	0.629	-3.032	1.161	-0.794
C13	-2.175	-2.117	0.045	4.386	2.109	10.690
Si14	-2.065	-3.787	1.272	-3.732	6.174	1.170
H15	-1.311	0.008	-2.613	0.672	-0.265	-3.762
H16	-1.323	1.046	-1.311	1.284	14.491	3.958
H17	-2.364	-0.018	-1.307	-0.284	-0.721	0.002
H18	1.223	0.007	-2.213	-0.141	-0.483	-0.654
H19	1.711	-1.117	-0.766	-0.424	0.436	-0.485
H20	1.251	0.075	1.426	-1.443	-6.908	3.773
H21	1.720	2.174	2.825	0.075	0.081	0.130
H22	1.977	4.603	-0.629	0.517	-1.202	-0.657
H23	1.385	2.171	-2.057	0.720	1.472	2.871
H24	-2.462	-2.449	-0.806	-2.711	-1.054	-5.633
H25	-2.647	-1.349	0.863	-0.038	-1.726	-2.849
H26	-3.452	-4.250	1.178	-0.273	-0.208	0.283
H27	-1.309	-4.672	0.792	3.959	-4.504	-2.449
H28	-1.682	-3.405	2.654	-0.170	-0.039	-0.225